Isomers (computed, gas phase, 298.15 K)

C14H16N2 (±0.7 kcal/mol):

isomer: relative enthalpy (kcal/mol)
CC(C)(C)c1cnc(-c2ccccc2)nc1: 0.0
CC(C)(C)c1ncc(-c2ccccc2)cn1: 0.1
CC(C)c1ncc(Cc2ccccc2)cn1: 3.4
CC(C)(C)c1cnc(-c2ccccc2)cn1: 3.5
CC(C)c1cnc(Cc2ccccc2)nc1: 3.5
CC(C)c1cnc(Cc2ccccc2)cn1: 6.3
CN(C)c1cccc(Cc2ccccc2)n1: 9.6
CN(C)c1cc(Cc2ccccc2)ccn1: 10.8
CN(C)c1ccc(Cc2ccccc2)cn1: 11.9
CN(C)c1ccnc(Cc2ccccc2)c1: 13.2
CN(C)c1ncccc1Cc1ccccc1: 14.4
CN(C)c1ccc(Cc2ccccc2)nc1: 17.2

C14H18O (±0.2 kcal/mol):

O=C[C@@H]1CC[C@@H](Cc2ccccc2)CC1: 0.0
O=C[C@@H]1CC[C@H](Cc2ccccc2)CC1: 0.3

C10H15N3O3S (±0.7 kcal/mol):

CS(=O)(=O)[C@H](N)C(=O)NCc1ccc(N)cc1: 0.0
CC(=O)NCNS(=O)(=O)c1cccc(CN)c1: 1.4
COC(=O)c1ncnn1[C@H](O)[C@H]1CCCCS1: 9.7
NS(=O)(=O)c1ccccc1NCN1CCOC1: 31.5
O=[N+]([O-])[C@H]1CCC[C@@H](CCSc2ncon2)C1: 89.4

C10H15F2NO3 (±0.7 kcal/mol):

CC(=O)[C@H]1C[C@@H](C(F)F)C[C@H]1OCC(N)=O: 0.0
COC(=O)[C@H]1CC[C@H]2O[C@H](C(F)F)[C@@]2(N)C1: 23.2

C17H31N (±0.8 kcal/mol):

C[C@H](C1C[C@H]2CCCCC[C@@H]2C1)[C@H]1CCCNC1: 0.0
C[C@H](CN(C)C)[C@H]1CCC[C@H]2C[C@@H]3CCC[C@@H]3[C@H]21: 3.8
C[C@H](C1CCC1)[C@]12CC[C@H](C(C)(C)C)C[C@H]1NC2: 33.1

C7H7F2NO (±0.2 kcal/mol):

FC(F)[C@H]1N[C@@H]1c1ccco1: 0.0
FC(F)[C@H]1N[C@H]1c1ccco1: 2.2

C13H21NOS3 (±0.3 kcal/mol):

COc1nc(CS[C@H]2CCCCCC[C@@H]2S)cs1: 0.0
COc1nc(CS[C@H]2CCCCCC[C@H]2S)cs1: 0.1

C7H8ClF3O (±0.2 kcal/mol):

C=C(CO/C=C/CCl)C(F)(F)F: 0.0
C=C(CO/C=C\CCl)C(F)(F)F: 0.2